Computed enthalpies of isomers (gas phase, 298.15 K):

**C7H11ClO (±0.19 kcal/mol)**

isomer,relative enthalpy (kcal/mol)
OC/C=C\[C@H]1C[C@H]1CCl,0.9
OC/C=C\[C@H]1C[C@@H]1CCl,0.6
OC/C=C/[C@H]1C[C@@H]1CCl,0.1
OC/C=C/[C@H]1C[C@H]1CCl,0.0

**C7H12N2 (±0.4 kcal/mol)**

isomer,relative enthalpy (kcal/mol)
CC#CN1C[C@H]1N(C)C,88.9
CN(C)/C=C/CCC#N,31.9
N#CCC[C@H](N)C1CC1,29.9
CN[C@H]1CCC[C@H]1C#N,16.7
CCc1c[nH]c(CC)n1,0.0

**C10H10BrF (±0.5 kcal/mol)**

isomer,relative enthalpy (kcal/mol)
Fc1ccc([C@H]2CC[C@@H]2Br)cc1,24.2
Fc1ccc(Br)c2c1CCCC2,2.3
Fc1ccc2c(c1)CCC[C@H]2Br,0.0

**C13H24 (±0.2 kcal/mol)**

isomer,relative enthalpy (kcal/mol)
C=C(C)[C@@H]1CC[C@H](C(C)(C)C)CC1,1.7
C=C(C)[C@@H]1CC[C@@H](C(C)(C)C)CC1,0.0

**C5H10O2S (±0.18 kcal/mol)**

isomer,relative enthalpy (kcal/mol)
C/C=C(/O)C[S@](C)=O,2.1
C/C=C(\O)C[S@](C)=O,0.0

**C15H13N5OS (±0.3 kcal/mol)**

isomer,relative enthalpy (kcal/mol)
O=Cc1c[nH]nc1CN(/C=C\c1csnn1)c1ccccc1,1.8
O=Cc1c[nH]nc1CN(/C=C/c1csnn1)c1ccccc1,0.0

**C6H10N2O4 (±0.5 kcal/mol)**

isomer,relative enthalpy (kcal/mol)
CC(=O)NC/C=C\CO[N+](=O)[O-],139.9
CC(=O)ON1CC[C@H]([N+](=O)[O-])C1,135.4
O=C(NCC1CC1)OC[N+](=O)[O-],116.6
CC(=O)N[C@H](CC=O)C[N+](=O)[O-],100.2
O=C(O)N1CCC([N+](=O)[O-])CC1,84.1
COC(=O)C[C@H](N=O)NC(C)=O,81.6
CC(=O)N[C@H](N)C(=O)OCC=O,41.1
CC(=O)OCNC(=O)NCC=O,29.0
NC(=O)N1CCO[C@H](C(=O)O)C1,28.5
CC(=O)CNC(=O)[C@H](N)C(=O)O,20.6
CN(CC(N)=O)C(=O)CC(=O)O,15.3
CC(=O)NC[C@H](C(N)=O)C(=O)O,0.0

**C4H6F2O4 (±0.5 kcal/mol)**

isomer,relative enthalpy (kcal/mol)
O=C(OCO)OCC(F)F,14.8
O=C(O)C(O)(O)CC(F)F,3.2
O=C(O)CC(O)(O)C(F)F,0.0